# Bond lengths and angles, computed (gas phase, atoms numbered as in the SMILES, hydrogens last)

## CCCC(=O)/N=C\S(C)(=O)=O

{"bond": "C1-C2", "length_angstrom": 1.521}
{"bond": "C2-C3", "length_angstrom": 1.519}
{"bond": "C3-C4", "length_angstrom": 1.501}
{"bond": "C4=O5", "length_angstrom": 1.206}
{"bond": "C4-N6", "length_angstrom": 1.423}
{"bond": "N6=C7", "length_angstrom": 1.258}
{"bond": "C7-S8", "length_angstrom": 1.810}
{"bond": "S8-C9", "length_angstrom": 1.761}
{"bond": "S8=O10", "length_angstrom": 1.431}
{"bond": "S8=O11", "length_angstrom": 1.434}

{"angle": "C1-C2-C3", "value_degrees": 111.4}
{"angle": "C2-C3-C4", "value_degrees": 112.5}
{"angle": "C3-C4-O5", "value_degrees": 125.8}
{"angle": "C3-C4-N6", "value_degrees": 114.1}
{"angle": "O5-C4-N6", "value_degrees": 119.8}
{"angle": "C4-N6-C7", "value_degrees": 122.8}
{"angle": "N6-C7-S8", "value_degrees": 124.1}
{"angle": "C7-S8-C9", "value_degrees": 103.7}
{"angle": "C7-S8-O10", "value_degrees": 106.1}
{"angle": "C7-S8-O11", "value_degrees": 106.7}
{"angle": "C9-S8-O10", "value_degrees": 109.4}
{"angle": "C9-S8-O11", "value_degrees": 108.5}
{"angle": "O10-S8-O11", "value_degrees": 121.2}

## CCCC(=O)/N=C/[Si](C)(C)C

{"bond": "C1-C2", "length_angstrom": 1.522}
{"bond": "C2-C3", "length_angstrom": 1.520}
{"bond": "C3-C4", "length_angstrom": 1.507}
{"bond": "C4=O5", "length_angstrom": 1.208}
{"bond": "C4-N6", "length_angstrom": 1.420}
{"bond": "N6=C7", "length_angstrom": 1.282}
{"bond": "C7-Si8", "length_angstrom": 1.889}
{"bond": "Si8-C9", "length_angstrom": 1.867}
{"bond": "Si8-C10", "length_angstrom": 1.865}
{"bond": "Si8-C11", "length_angstrom": 1.857}

{"angle": "C1-C2-C3", "value_degrees": 112.5}
{"angle": "C2-C3-C4", "value_degrees": 113.6}
{"angle": "C3-C4-O5", "value_degrees": 124.6}
{"angle": "C3-C4-N6", "value_degrees": 113.3}
{"angle": "O5-C4-N6", "value_degrees": 122.1}
{"angle": "C4-N6-C7", "value_degrees": 116.9}
{"angle": "N6-C7-Si8", "value_degrees": 120.7}
{"angle": "C7-Si8-C9", "value_degrees": 107.5}
{"angle": "C7-Si8-C10", "value_degrees": 107.4}
{"angle": "C7-Si8-C11", "value_degrees": 108.3}
{"angle": "C9-Si8-C10", "value_degrees": 110.1}
{"angle": "C9-Si8-C11", "value_degrees": 111.6}
{"angle": "C10-Si8-C11", "value_degrees": 111.8}

## CCCC(=O)/N=C/c1ccncc1

{"bond": "C1-C2", "length_angstrom": 1.523}
{"bond": "C2-C3", "length_angstrom": 1.519}
{"bond": "C3-C4", "length_angstrom": 1.506}
{"bond": "C4=O5", "length_angstrom": 1.208}
{"bond": "C4-N6", "length_angstrom": 1.422}
{"bond": "N6=C7", "length_angstrom": 1.275}
{"bond": "C7-C8", "length_angstrom": 1.468}
{"bond": "C8:C9", "length_angstrom": 1.394}
{"bond": "C9:C10", "length_angstrom": 1.386}
{"bond": "C10:N11", "length_angstrom": 1.339}
{"bond": "N11:C12", "length_angstrom": 1.333}
{"bond": "C12:C13", "length_angstrom": 1.391}
{"bond": "C13:C8", "length_angstrom": 1.391}

{"angle": "C1-C2-C3", "value_degrees": 112.5}
{"angle": "C2-C3-C4", "value_degrees": 113.6}
{"angle": "C3-C4-O5", "value_degrees": 124.6}
{"angle": "C3-C4-N6", "value_degrees": 112.9}
{"angle": "O5-C4-N6", "value_degrees": 122.3}
{"angle": "C4-N6-C7", "value_degrees": 115.7}
{"angle": "N6-C7-C8", "value_degrees": 122.0}
{"angle": "C7-C8-C9", "value_degrees": 121.9}
{"angle": "C7-C8-C13", "value_degrees": 119.9}
{"angle": "C9-C8-C13", "value_degrees": 118.2}
{"angle": "C8-C9-C10", "value_degrees": 118.5}
{"angle": "C9-C10-N11", "value_degrees": 123.9}
{"angle": "C10-N11-C12", "value_degrees": 117.1}
{"angle": "N11-C12-C13", "value_degrees": 123.6}

## CCCC(=O)/N=C\c1ccncc1

{"bond": "C1-C2", "length_angstrom": 1.522}
{"bond": "C2-C3", "length_angstrom": 1.521}
{"bond": "C3-C4", "length_angstrom": 1.512}
{"bond": "C4=O5", "length_angstrom": 1.209}
{"bond": "C4-N6", "length_angstrom": 1.403}
{"bond": "N6=C7", "length_angstrom": 1.270}
{"bond": "C7-C8", "length_angstrom": 1.478}
{"bond": "C8:C9", "length_angstrom": 1.394}
{"bond": "C9:C10", "length_angstrom": 1.390}
{"bond": "C10:N11", "length_angstrom": 1.335}
{"bond": "N11:C12", "length_angstrom": 1.335}
{"bond": "C12:C13", "length_angstrom": 1.388}
{"bond": "C13:C8", "length_angstrom": 1.394}

{"angle": "C1-C2-C3", "value_degrees": 113.0}
{"angle": "C2-C3-C4", "value_degrees": 113.5}
{"angle": "C3-C4-O5", "value_degrees": 124.5}
{"angle": "C3-C4-N6", "value_degrees": 113.3}
{"angle": "O5-C4-N6", "value_degrees": 121.9}
{"angle": "C4-N6-C7", "value_degrees": 124.8}
{"angle": "N6-C7-C8", "value_degrees": 128.3}
{"angle": "C7-C8-C9", "value_degrees": 123.9}
{"angle": "C7-C8-C13", "value_degrees": 118.2}
{"angle": "C9-C8-C13", "value_degrees": 117.8}
{"angle": "C8-C9-C10", "value_degrees": 118.5}
{"angle": "C9-C10-N11", "value_degrees": 124.1}
{"angle": "C10-N11-C12", "value_degrees": 116.9}
{"angle": "N11-C12-C13", "value_degrees": 123.6}

## CN(C)/C=N/C(=O)CC#N

{"bond": "C1-N2", "length_angstrom": 1.450}
{"bond": "N2-C3", "length_angstrom": 1.446}
{"bond": "N2-C4", "length_angstrom": 1.327}
{"bond": "C4=N5", "length_angstrom": 1.301}
{"bond": "N5-C6", "length_angstrom": 1.384}
{"bond": "C6=O7", "length_angstrom": 1.215}
{"bond": "C6-C8", "length_angstrom": 1.525}
{"bond": "C8-C9", "length_angstrom": 1.460}
{"bond": "C9#N10", "length_angstrom": 1.156}

{"angle": "C1-N2-C3", "value_degrees": 117.1}
{"angle": "C1-N2-C4", "value_degrees": 121.6}
{"angle": "C3-N2-C4", "value_degrees": 121.3}
{"angle": "N2-C4-N5", "value_degrees": 122.9}
{"angle": "C4-N5-C6", "value_degrees": 113.9}
{"angle": "N5-C6-O7", "value_degrees": 127.4}
{"angle": "N5-C6-C8", "value_degrees": 112.7}
{"angle": "O7-C6-C8", "value_degrees": 119.9}
{"angle": "C6-C8-C9", "value_degrees": 113.2}
{"angle": "C8-C9-N10", "value_degrees": 178.8}

## CN(C)/C=N/C(=O)Cc1ccc(C#N)cc1

{"bond": "C1-N2", "length_angstrom": 1.446}
{"bond": "N2-C3", "length_angstrom": 1.448}
{"bond": "N2-C4", "length_angstrom": 1.331}
{"bond": "C4=N5", "length_angstrom": 1.299}
{"bond": "N5-C6", "length_angstrom": 1.396}
{"bond": "C6=O7", "length_angstrom": 1.217}
{"bond": "C6-C8", "length_angstrom": 1.518}
{"bond": "C8-C9", "length_angstrom": 1.506}
{"bond": "C9:C10", "length_angstrom": 1.396}
{"bond": "C10:C11", "length_angstrom": 1.387}
{"bond": "C11:C12", "length_angstrom": 1.396}
{"bond": "C12-C13", "length_angstrom": 1.434}
{"bond": "C13#N14", "length_angstrom": 1.158}
{"bond": "C12:C15", "length_angstrom": 1.396}
{"bond": "C15:C16", "length_angstrom": 1.387}
{"bond": "C16:C9", "length_angstrom": 1.394}

{"angle": "C1-N2-C3", "value_degrees": 117.0}
{"angle": "C1-N2-C4", "value_degrees": 121.3}
{"angle": "C3-N2-C4", "value_degrees": 121.7}
{"angle": "N2-C4-N5", "value_degrees": 123.3}
{"angle": "C4-N5-C6", "value_degrees": 113.5}
{"angle": "N5-C6-O7", "value_degrees": 126.2}
{"angle": "N5-C6-C8", "value_degrees": 112.5}
{"angle": "O7-C6-C8", "value_degrees": 121.3}
{"angle": "C6-C8-C9", "value_degrees": 109.3}
{"angle": "C8-C9-C10", "value_degrees": 119.9}
{"angle": "C8-C9-C16", "value_degrees": 121.1}
{"angle": "C10-C9-C16", "value_degrees": 119.0}
{"angle": "C9-C10-C11", "value_degrees": 120.8}
{"angle": "C10-C11-C12", "value_degrees": 119.6}